Calculated reaction enthalpies from bond strengths (isolated molecules, 298.15 K, bond dissociation enthalpies in kJ/mol, machine-learned potential, ±2 kJ/mol)

CC(C)(C)CCC=O + OO (hydrogen peroxide) -> O=CCCO + CC(C)(C)O (tert-butanol): ΔH -233.9 kJ/mol
  broken: C-C in CC(C)(C)CCC=O 359.1, O-O in OO (hydrogen peroxide) 209.5
  formed: C-O in O=CCCO 400.4, C-O in CC(C)(C)O (tert-butanol) 402.1

OB(O)C1CCCCC1 (dihydroxyborylcyclohexane) + C (methane) -> CB(O)O + C1CCCCC1 (cyclohexane): ΔH 0.9 kJ/mol
  broken: B-C in OB(O)C1CCCCC1 (dihydroxyborylcyclohexane) 417.7, C-H in C (methane) 438.0
  formed: B-C in CB(O)O 440.7, C-H in C1CCCCC1 (cyclohexane) 414.1

N#CCC=CC=O + OO (hydrogen peroxide) -> O=CC=CCO + N#CO: ΔH -177.3 kJ/mol
  broken: C-C in N#CCC=CC=O 425.2, O-O in OO (hydrogen peroxide) 209.5
  formed: C-O in O=CC=CCO 320.1, C-O in N#CO 491.9